# Torsional energies, computed (gas phase, the rest relaxed at each angle, atoms numbered as in the SMILES, hydrogens last, machine-learned potential, ±0.4 kJ/mol)

## CSC(Cl)Cl

{"c1_s2_c3_cl4_angle_degrees": -165, "torsional_energy_kj_per_mol": 5.1}
{"c1_s2_c3_cl4_angle_degrees": -150, "torsional_energy_kj_per_mol": 9.6}
{"c1_s2_c3_cl4_angle_degrees": -135, "torsional_energy_kj_per_mol": 15.0}
{"c1_s2_c3_cl4_angle_degrees": -120, "torsional_energy_kj_per_mol": 17.7}
{"c1_s2_c3_cl4_angle_degrees": -105, "torsional_energy_kj_per_mol": 15.1}
{"c1_s2_c3_cl4_angle_degrees": -90, "torsional_energy_kj_per_mol": 7.9}
{"c1_s2_c3_cl4_angle_degrees": -75, "torsional_energy_kj_per_mol": 1.8}
{"c1_s2_c3_cl4_angle_degrees": -60, "torsional_energy_kj_per_mol": 0.0}
{"c1_s2_c3_cl4_angle_degrees": -45, "torsional_energy_kj_per_mol": 3.6}
{"c1_s2_c3_cl4_angle_degrees": -30, "torsional_energy_kj_per_mol": 10.7}
{"c1_s2_c3_cl4_angle_degrees": -15, "torsional_energy_kj_per_mol": 17.5}
{"c1_s2_c3_cl4_angle_degrees": 0, "torsional_energy_kj_per_mol": 20.9}
{"c1_s2_c3_cl4_angle_degrees": 15, "torsional_energy_kj_per_mol": 17.5}
{"c1_s2_c3_cl4_angle_degrees": 30, "torsional_energy_kj_per_mol": 10.7}
{"c1_s2_c3_cl4_angle_degrees": 45, "torsional_energy_kj_per_mol": 3.6}
{"c1_s2_c3_cl4_angle_degrees": 60, "torsional_energy_kj_per_mol": 0.0}
{"c1_s2_c3_cl4_angle_degrees": 75, "torsional_energy_kj_per_mol": 1.8}
{"c1_s2_c3_cl4_angle_degrees": 90, "torsional_energy_kj_per_mol": 7.9}
{"c1_s2_c3_cl4_angle_degrees": 105, "torsional_energy_kj_per_mol": 15.1}
{"c1_s2_c3_cl4_angle_degrees": 120, "torsional_energy_kj_per_mol": 17.7}
{"c1_s2_c3_cl4_angle_degrees": 135, "torsional_energy_kj_per_mol": 15.0}
{"c1_s2_c3_cl4_angle_degrees": 150, "torsional_energy_kj_per_mol": 9.6}
{"c1_s2_c3_cl4_angle_degrees": 165, "torsional_energy_kj_per_mol": 5.1}
{"c1_s2_c3_cl4_angle_degrees": 180, "torsional_energy_kj_per_mol": 4.4}

## COc1ccc(Cl)cc1

{"c1_o2_c3_c4_angle_degrees": -165, "torsional_energy_kj_per_mol": 1.3}
{"c1_o2_c3_c4_angle_degrees": -150, "torsional_energy_kj_per_mol": 4.9}
{"c1_o2_c3_c4_angle_degrees": -135, "torsional_energy_kj_per_mol": 9.2}
{"c1_o2_c3_c4_angle_degrees": -120, "torsional_energy_kj_per_mol": 11.7}
{"c1_o2_c3_c4_angle_degrees": -105, "torsional_energy_kj_per_mol": 12.6}
{"c1_o2_c3_c4_angle_degrees": -90, "torsional_energy_kj_per_mol": 12.8}
{"c1_o2_c3_c4_angle_degrees": -75, "torsional_energy_kj_per_mol": 12.4}
{"c1_o2_c3_c4_angle_degrees": -60, "torsional_energy_kj_per_mol": 11.4}
{"c1_o2_c3_c4_angle_degrees": -45, "torsional_energy_kj_per_mol": 8.6}
{"c1_o2_c3_c4_angle_degrees": -30, "torsional_energy_kj_per_mol": 4.4}
{"c1_o2_c3_c4_angle_degrees": -15, "torsional_energy_kj_per_mol": 1.2}
{"c1_o2_c3_c4_angle_degrees": 0, "torsional_energy_kj_per_mol": 0.0}
{"c1_o2_c3_c4_angle_degrees": 15, "torsional_energy_kj_per_mol": 1.2}
{"c1_o2_c3_c4_angle_degrees": 30, "torsional_energy_kj_per_mol": 4.4}
{"c1_o2_c3_c4_angle_degrees": 45, "torsional_energy_kj_per_mol": 8.6}
{"c1_o2_c3_c4_angle_degrees": 60, "torsional_energy_kj_per_mol": 11.4}
{"c1_o2_c3_c4_angle_degrees": 75, "torsional_energy_kj_per_mol": 12.4}
{"c1_o2_c3_c4_angle_degrees": 90, "torsional_energy_kj_per_mol": 12.8}
{"c1_o2_c3_c4_angle_degrees": 105, "torsional_energy_kj_per_mol": 12.6}
{"c1_o2_c3_c4_angle_degrees": 120, "torsional_energy_kj_per_mol": 11.7}
{"c1_o2_c3_c4_angle_degrees": 135, "torsional_energy_kj_per_mol": 9.2}
{"c1_o2_c3_c4_angle_degrees": 150, "torsional_energy_kj_per_mol": 4.9}
{"c1_o2_c3_c4_angle_degrees": 165, "torsional_energy_kj_per_mol": 1.3}
{"c1_o2_c3_c4_angle_degrees": 180, "torsional_energy_kj_per_mol": 0.0}

## C[Si](C)(C)/C=C/CBr

{"c1_si2_c5_c6_angle_degrees": -165, "torsional_energy_kj_per_mol": 4.2}
{"c1_si2_c5_c6_angle_degrees": -150, "torsional_energy_kj_per_mol": 2.4}
{"c1_si2_c5_c6_angle_degrees": -135, "torsional_energy_kj_per_mol": 0.7}
{"c1_si2_c5_c6_angle_degrees": -120, "torsional_energy_kj_per_mol": 0.0}
{"c1_si2_c5_c6_angle_degrees": -105, "torsional_energy_kj_per_mol": 0.7}
{"c1_si2_c5_c6_angle_degrees": -90, "torsional_energy_kj_per_mol": 2.5}
{"c1_si2_c5_c6_angle_degrees": -75, "torsional_energy_kj_per_mol": 4.2}
{"c1_si2_c5_c6_angle_degrees": -60, "torsional_energy_kj_per_mol": 5.0}
{"c1_si2_c5_c6_angle_degrees": -45, "torsional_energy_kj_per_mol": 4.2}
{"c1_si2_c5_c6_angle_degrees": -30, "torsional_energy_kj_per_mol": 2.5}
{"c1_si2_c5_c6_angle_degrees": -15, "torsional_energy_kj_per_mol": 0.7}
{"c1_si2_c5_c6_angle_degrees": 0, "torsional_energy_kj_per_mol": 0.0}
{"c1_si2_c5_c6_angle_degrees": 15, "torsional_energy_kj_per_mol": 0.7}
{"c1_si2_c5_c6_angle_degrees": 30, "torsional_energy_kj_per_mol": 2.5}
{"c1_si2_c5_c6_angle_degrees": 45, "torsional_energy_kj_per_mol": 4.2}
{"c1_si2_c5_c6_angle_degrees": 60, "torsional_energy_kj_per_mol": 5.0}
{"c1_si2_c5_c6_angle_degrees": 75, "torsional_energy_kj_per_mol": 4.2}
{"c1_si2_c5_c6_angle_degrees": 90, "torsional_energy_kj_per_mol": 2.5}
{"c1_si2_c5_c6_angle_degrees": 105, "torsional_energy_kj_per_mol": 0.7}
{"c1_si2_c5_c6_angle_degrees": 120, "torsional_energy_kj_per_mol": 0.0}
{"c1_si2_c5_c6_angle_degrees": 135, "torsional_energy_kj_per_mol": 0.7}
{"c1_si2_c5_c6_angle_degrees": 150, "torsional_energy_kj_per_mol": 2.4}
{"c1_si2_c5_c6_angle_degrees": 165, "torsional_energy_kj_per_mol": 4.2}
{"c1_si2_c5_c6_angle_degrees": 180, "torsional_energy_kj_per_mol": 5.0}

## O=C(c1ccc(Cl)cc1)[C@@H]1CO1

{"o1_c2_c10_c11_angle_degrees": -165, "torsional_energy_kj_per_mol": 7.0}
{"o1_c2_c10_c11_angle_degrees": -150, "torsional_energy_kj_per_mol": 2.1}
{"o1_c2_c10_c11_angle_degrees": -135, "torsional_energy_kj_per_mol": 0.0}
{"o1_c2_c10_c11_angle_degrees": -120, "torsional_energy_kj_per_mol": 0.3}
{"o1_c2_c10_c11_angle_degrees": -105, "torsional_energy_kj_per_mol": 2.0}
{"o1_c2_c10_c11_angle_degrees": -90, "torsional_energy_kj_per_mol": 4.1}
{"o1_c2_c10_c11_angle_degrees": -75, "torsional_energy_kj_per_mol": 5.4}
{"o1_c2_c10_c11_angle_degrees": -60, "torsional_energy_kj_per_mol": 5.2}
{"o1_c2_c10_c11_angle_degrees": -45, "torsional_energy_kj_per_mol": 4.6}
{"o1_c2_c10_c11_angle_degrees": -30, "torsional_energy_kj_per_mol": 4.6}
{"o1_c2_c10_c11_angle_degrees": -15, "torsional_energy_kj_per_mol": 5.2}
{"o1_c2_c10_c11_angle_degrees": 0, "torsional_energy_kj_per_mol": 5.6}
{"o1_c2_c10_c11_angle_degrees": 15, "torsional_energy_kj_per_mol": 5.4}
{"o1_c2_c10_c11_angle_degrees": 30, "torsional_energy_kj_per_mol": 5.7}
{"o1_c2_c10_c11_angle_degrees": 45, "torsional_energy_kj_per_mol": 5.2}
{"o1_c2_c10_c11_angle_degrees": 60, "torsional_energy_kj_per_mol": 5.1}
{"o1_c2_c10_c11_angle_degrees": 75, "torsional_energy_kj_per_mol": 6.3}
{"o1_c2_c10_c11_angle_degrees": 90, "torsional_energy_kj_per_mol": 8.7}
{"o1_c2_c10_c11_angle_degrees": 105, "torsional_energy_kj_per_mol": 12.3}
{"o1_c2_c10_c11_angle_degrees": 120, "torsional_energy_kj_per_mol": 16.3}
{"o1_c2_c10_c11_angle_degrees": 135, "torsional_energy_kj_per_mol": 18.9}
{"o1_c2_c10_c11_angle_degrees": 150, "torsional_energy_kj_per_mol": 19.2}
{"o1_c2_c10_c11_angle_degrees": 165, "torsional_energy_kj_per_mol": 18.5}
{"o1_c2_c10_c11_angle_degrees": 180, "torsional_energy_kj_per_mol": 14.6}